Enthalpies of isomers, computed (isolated molecules, 298.15 K):

C5H10O (±0.7 kJ/mol):

isomer: enthalpy above the lowest of these (kJ/mol)
CC(C)/C=C\O: 0.4
CC(C)/C=C/O: 0.0

C10H19NO (±0.9 kJ/mol):

CC(C)[C@@H]1CCC(=O)[C@@H](CN)C1: 10.9
CC(C)[C@@H]1CCC(=O)[C@H](CN)C1: 0.0

C5H5N5O2S2 (±3 kJ/mol):

Cn1ncc(S(=O)(=O)c2ncns2)n1: 105.1
O=S(=O)(Nc1nncs1)c1cnc[nH]1: 33.4
O=S(=O)(Nc1ncns1)c1cn[nH]c1: 0.0